Acidities, calculated (isolated molecules, 298.15 K, from a machine-learned potential, ±2 kJ/mol)

**C=CC(=O)CC(F)F**

ion formed	atom	deprotonation enthalpy (kJ/mol)
C=CC(=O)[CH-]C(F)F	C	1449.2

**Nc1ccc(C2C=CC3=CC=CC32)cc1**

ion formed	atom	deprotonation enthalpy (kJ/mol)
[NH-]c1ccc(C2C=CC3=CC=CC32)cc1	N	1520.4